A distorted molecule, calculated positions (Å) and forces (eV/Å, ±0.009). Atoms in the order of the SMILES, hydrogens last

## C=CC[C@@H]1CO1

Energy above the relaxed shape: 1.154 eV

| atom | x (Å) | y (Å) | z (Å) | Fx (eV/Å) | Fy (eV/Å) | Fz (eV/Å) |
| --- | --- | --- | --- | --- | --- | --- |
| C1 | -2.465 | -0.338 | -0.591 | 2.939 | -6.632 | -2.130 |
| C2 | -1.074 | -0.654 | -0.717 | -6.038 | 4.686 | 1.434 |
| C3 | -0.135 | 0.446 | -0.409 | 1.431 | 1.587 | -0.974 |
| C4 | 0.764 | 0.076 | 0.708 | 1.648 | -1.202 | 2.248 |
| C5 | 2.210 | 0.451 | 0.739 | -1.254 | -2.694 | 1.624 |
| O6 | 1.761 | -0.999 | 0.468 | -0.300 | 2.756 | -0.131 |
| H7 | -3.250 | -1.177 | -0.844 | 1.710 | 1.582 | 0.591 |
| H8 | -2.906 | 0.529 | -0.336 | -0.734 | 3.125 | 0.812 |
| H9 | -0.756 | -1.601 | -0.903 | 0.907 | -2.394 | -0.675 |
| H10 | -0.584 | 1.461 | -0.117 | 0.069 | -1.626 | -0.573 |
| H11 | 0.530 | 0.662 | -1.309 | -0.726 | -0.256 | 0.941 |
| H12 | 0.261 | -0.112 | 1.725 | 0.690 | 0.545 | -1.624 |
| H13 | 2.708 | 0.950 | -0.042 | 0.160 | 0.348 | -1.159 |
| H14 | 2.750 | 0.479 | 1.695 | -0.502 | 0.175 | -0.383 |